Reaction thermochemistry, calculated (isolated molecules, 298.15 K, ±3 kJ/mol)

reaction: reaction enthalpy (kJ/mol) | Gibbs energy of reaction (kJ/mol)
COC(Cl)S(=O)(=O)NCN(C)C + Cl = COCS(=O)(=O)NCN(C)C + ClCl: 116.2 | 112.7
COCS(=O)(=O)NCN(C)CCl + Cl = COCS(=O)(=O)NCN(C)C + ClCl: 149.7 | 145.1